Reaction enthalpies from bond strengths (calculated, isolated molecules, 298.15 K, bond dissociation enthalpies in kJ/mol, from a machine-learned potential, ±1.9 kJ/mol)

C#CCCC(N)=S + F (hydrogen fluoride) -> C#CF (fluoroacetylene) + CCC(N)=S
Broken: C-C in C#CCCC(N)=S 526, F-H in F (hydrogen fluoride) 570
Formed: C-F in C#CF (fluoroacetylene) 542, C-H in CCC(N)=S 424
ΔH = 1096 - 966 = 130 kJ/mol